**Isomers, calculated (isolated molecules, 298.15 K)**

C13H15N5O3S (±0.3 kcal/mol):

isomer	enthalpy above the lowest of these (kcal/mol)
N#COC(=O)c1nscc1N(/C=N/C1CCCCC1)C(N)=O	0.0
N#COC(=O)c1nscc1N(/C=N\C1CCCCC1)C(N)=O	7.8

C14H16O2 (±0.7 kcal/mol):

isomer	enthalpy above the lowest of these (kcal/mol)
CC(=O)c1cc2ccc(C(C)(C)C)cc2o1	0.0
O=C(/C=C/C1CC1)OCCc1ccccc1	25.4
C#Cc1cccc(C(=O)OCC(C)(C)C)c1	25.8
O=C(/C=C/C1CCC1)OCc1ccccc1	26.0
C=C(C)[C@H](O)/C=C/C(=O)Cc1ccccc1	28.7

C14H21FN4O3SSi (±0.3 kcal/mol):

isomer	enthalpy above the lowest of these (kcal/mol)
C[Si](C)(C)[C@H]1C[C@@](F)(C#Cc2nsnc2[N+](=O)[O-])CN[C@@H]1CCO	0.0
C[Si](C)(C)[C@H]1C[C@@](F)(C#Cc2nsnc2[N+](=O)[O-])CN[C@H]1CCO	1.1
C[Si](C)(C)[C@H]1C[C@](F)(C#Cc2nsnc2[N+](=O)[O-])CN[C@H]1CCO	1.7
C[Si](C)(C)[C@H]1C[C@](F)(C#Cc2nsnc2[N+](=O)[O-])CN[C@@H]1CCO	3.3

C7H13BrN2O3S (±0.2 kcal/mol):

isomer	enthalpy above the lowest of these (kcal/mol)
CN[C@]1(NO)S[C@H](Br)C[C@H]1C(=O)OC	0.0
CN[C@]1(NO)S[C@@H](Br)C[C@@H]1C(=O)OC	0.9
CN[C@]1(NO)S[C@H](Br)C[C@@H]1C(=O)OC	1.0
CN[C@]1(NO)S[C@@H](Br)C[C@H]1C(=O)OC	3.2